Molecules in contact (calculated, gas phase, best geometry found, against the relaxed molecules far apart, ±0.4 kJ/mol)

pair,binding energy (kJ/mol),closest contact
COC(=O)CO with c1cnc[nH]1,28.2,O···H 1.93 Å
O=[N+]([O-])C=S with CSC,30.8,O···H 2.46 Å
CS[C@@H](C)N with O=c1cccc[nH]1,45.7,H···O 2.01 Å
C[N+](C)(C)C with Oc1ccccc1,46.7,H···O 2.43 Å

21
COC(=O)CO and c1cnc[nH]1, binding energy 28.2 kJ/mol
C 1.63 -3.49 1.94
O 0.68 -2.74 1.16
C 1.21 -1.89 0.30
O 2.40 -1.71 0.14
C 0.17 -1.15 -0.50
O 0.80 -0.23 -1.36
H 2.26 -4.08 1.28
H 1.03 -4.12 2.58
H 2.25 -2.81 2.52
H -0.51 -0.63 0.18
H -0.41 -1.88 -1.07
H 1.75 -0.38 -1.27
C -2.04 2.31 -1.32
C -2.57 3.37 -0.62
N -1.63 3.89 0.23
C -0.55 3.16 0.05
N -0.75 2.18 -0.88
H -2.46 1.66 -2.06
H -3.56 3.78 -0.69
H 0.39 3.28 0.56
H -0.08 1.48 -1.17

15
O=[N+]([O-])C=S and CSC, binding energy 30.8 kJ/mol
O 0.89 -2.04 -1.36
N 0.56 -1.81 -0.21
O 1.29 -1.45 0.70
C -0.90 -2.01 0.08
S -1.46 -2.21 1.55
H -1.43 -2.07 -0.86
C 0.88 1.29 -1.13
S -0.82 0.99 -0.64
C -0.68 1.28 1.13
H 1.15 2.32 -0.93
H 0.95 1.10 -2.20
H 1.56 0.62 -0.60
H -1.66 1.13 1.57
H 0.03 0.57 1.57
H -0.36 2.30 1.32